Computed vibrations of CC(=O)N[C@H]1[C@@H]2C=CC=C[C@@H]21, C9H11NO (isolated molecules, harmonic)

Vibrational wavenumbers, cm⁻¹: 44, 55, 81, 92, 189, 249, 314, 327, 381, 435, 493, 533, 601, 616, 631, 643, 703, 762, 780, 882, 932, 944, 971, 978, 982, 996, 1023, 1038, 1059, 1062, 1087, 1111, 1167, 1201, 1206, 1222, 1278, 1322, 1354, 1402, 1428, 1446, 1474, 1478, 1495, 1532, 1608, 1681, 1760, 3055, 3132, 3146, 3160, 3163, 3177, 3182, 3190, 3197, 3206, 3634
Zero-point energy: 4.977 eV
Entropy at 298.15 K (vibrations below 60 cm^-1 counted as 60): 423.2 J/(mol K)
Rotational constants (GHz): 2.984, 0.641, 0.561